Heats of reaction, calculated (gas phase, 298.15 K, ±0.03 eV):

reaction: type | heat of reaction (eV)
- OCc1cccc(C2CCC2)c1 + hydrogen, [H][H] -> CCC(C)c1cccc(CO)c1: opening of the four-membered ring with hydrogen | -1.534
- OCc1cccc(CCl)c1 + methane, C -> chloromethane, CCl + Cc1cccc(CO)c1: exchange of groups with methane | 0.136